Reaction energies, computed (gas phase, 298.15 K, ±3 kJ/mol)

reaction: ΔH (kJ/mol) | Gibbs energy of reaction (kJ/mol)
O=C1OC(F)CC1c1ccccc1Cl + hydrogen chloride (Cl) ⇌ O=C1OC(F)CC1c1ccccc1 + chlorine (ClCl): 123.6 | 120.0
O=C1OC(F)(Cl)CC1c1ccccc1 + hydrogen chloride (Cl) ⇌ O=C1OC(F)CC1c1ccccc1 + chlorine (ClCl): 119.0 | 115.5